Deprotonation enthalpies (computed, isolated molecules, 298.15 K, machine-learned potential, ±2 kJ/mol)

O=P(O)(O)Cc1ccccc1:

ion formed: atom; deprotonation enthalpy (kJ/mol)
- O=P([O-])(O)Cc1ccccc1: O; 1374.1

O=P(O)(O)Cc1ccco1:

- O=P([O-])(O)Cc1ccco1: O; 1367.3